Calculated isomers (isolated molecules, 298.15 K)

**C15H14O2 (±3 kJ/mol)**

isomer	ΔH relative to the lowest isomer listed (kJ/mol)
O=C(O)c1cccc(CCc2ccccc2)c1	0.0
O=C(O)[C@H](Cc1ccccc1)c1ccccc1	12.8
COc1ccc([C@H](C=O)c2ccccc2)cc1	154.8
c1ccc(Oc2cccc(C[C@H]3CO3)c2)cc1	232.2
C=C[C@H](O/C=C\c1ccccc1)c1ccco1	298.5

**C15H25N3O2S (±1.3 kJ/mol)**

isomer	ΔH relative to the lowest isomer listed (kJ/mol)
O=S(=O)(N[C@H]1CC[C@@H]1CCn1cccc1)[C@@H]1CCCCN1	0.0
O=S(=O)(N[C@H]1CC[C@@H]1CCn1cccc1)[C@H]1CCCCN1	8.4
O=S(=O)(N[C@H]1CC[C@H]1CCn1cccc1)[C@@H]1CCCCN1	9.2
O=S(=O)(N[C@H]1CC[C@H]1CCn1cccc1)[C@H]1CCCCN1	16.9

**C9H12O2 (±2 kJ/mol)**

isomer	ΔH relative to the lowest isomer listed (kJ/mol)
COCc1ccc(CO)cc1	0.0
C=C(C)C=C=CCCC(=O)O	48.0
C#C[C@H]1CC[C@H](C(=O)OC)C1	68.1
C#C[C@H]1CCC[C@@H]1C(=O)OC	69.5
C#C[C@H]1C[C@H](CO)CCC1=O	98.9
C#CCC(=O)CC(=O)C(C)C	99.2
C#C[C@H](CC=O)CCC(C)=O	113.5
C=CCCC(=O)[C@H](O)C#CC	160.4

**C9H9F3O2 (±1 kJ/mol)**

isomer	ΔH relative to the lowest isomer listed (kJ/mol)
CC(=O)O[C@@H]1C=C[C@@H](C(F)(F)F)C=C1	0.0
CC(=O)O[C@@H]1C=C[C@H](C(F)(F)F)C=C1	1.1

**C8H17N2O4PS2 (±1.1 kJ/mol)**

isomer	ΔH relative to the lowest isomer listed (kJ/mol)
CC(=O)N(O)[C@]1(S(N)(=O)=O)CS[C@@H](P(C)C)C1	0.0
CC(=O)N(O)[C@]1(S(N)(=O)=O)CS[C@H](P(C)C)C1	0.5

**C8H12 (±0.8 kJ/mol)**

isomer	ΔH relative to the lowest isomer listed (kJ/mol)
C=C/C=C/C=C/CC	0.0
C=C/C=C/C=C\CC	5.2
C=C/C=C\C=C\CC	6.2
C=C/C=C\C=C/CC	12.2

**C12H21F3N4O4 (±1.4 kJ/mol)**

isomer	ΔH relative to the lowest isomer listed (kJ/mol)
CN(C)[C@H]1CC[C@@](/C=N/O)(C(=O)OCOC(F)(F)F)CN1CN	0.0
CN(C)[C@H]1CC[C@](/C=N\O)(C(=O)OCOC(F)(F)F)CN1CN	2.2
CN(C)[C@H]1CC[C@](/C=N/O)(C(=O)OCOC(F)(F)F)CN1CN	7.2
CN(C)[C@H]1CC[C@@](/C=N\O)(C(=O)OCOC(F)(F)F)CN1CN	9.8

**C5H10N2O (±0.8 kJ/mol)**

isomer	ΔH relative to the lowest isomer listed (kJ/mol)
C1C[C@H]2NCO[C@H]2N1	0.0
C1C[C@H]2NCO[C@@H]2N1	87.4